Distorted molecules: calculated positions (Å) and forces (eV/Å, ±0.009); atoms in the order of the SMILES, hydrogens last

C=C[C@@H](N/C=C\Br)[C@@H]1CO1:

Energy above the relaxed shape: 0.42 eV

atom x y z Fx Fy Fz
C1 -1.22 1.10 2.24 1.08 -0.22 -2.37
C2 -0.52 1.07 1.07 -0.73 -0.33 1.86
C3 0.18 -0.16 0.61 0.74 -1.32 -0.84
N4 -0.13 -0.50 -0.78 -2.96 2.40 1.58
C5 -1.47 -0.68 -1.10 0.69 0.20 0.81
C6 -1.88 -1.41 -2.13 -1.28 -0.34 -0.57
Br7 -0.68 -2.30 -3.27 -0.04 -0.02 -0.03
C8 1.69 0.05 0.68 0.03 0.60 -0.19
C9 2.46 0.72 -0.40 -4.19 -2.13 -1.00
O10 2.51 -0.71 -0.20 0.06 -0.14 0.19
H11 -1.37 0.22 2.83 0.00 -0.31 0.28
H12 -1.69 2.00 2.51 -0.44 0.80 0.55
H13 -0.38 1.95 0.47 -0.08 0.21 -0.15
H14 -0.05 -1.03 1.26 0.05 0.59 -0.05
H15 0.49 -1.07 -1.25 1.85 -1.62 -1.01
H16 -2.23 -0.21 -0.46 0.64 -0.19 -0.35
H17 -2.94 -1.53 -2.34 0.64 -0.02 -0.13
H18 2.05 0.17 1.69 0.19 -0.14 0.09
H19 3.29 1.20 -0.15 3.44 1.97 0.89
H20 1.92 1.00 -1.31 0.31 0.00 0.40

Bond to hydrogen, length, relaxed length, force on H away from its neighbour:
C1–H11 1.07 1.09 0.41
C1–H12 1.05 1.08 1.02
C2–H13 1.07 1.08 0.25
C3–H14 1.11 1.09 -0.50
N4–H15 0.96 1.01 2.64
C5–H16 1.10 1.08 -0.73
C6–H17 1.09 1.07 -0.60
C8–H18 1.08 1.08 0.13
C9–H19 0.99 1.08 4.06
C9–H20 1.09 1.08 -0.49

C/C(N)=C\B(O)O:

Energy above the relaxed shape: 0.58 eV

atom x y z Fx Fy Fz
C1 -0.15 -1.55 -0.73 2.01 2.58 -2.19
C2 -0.93 -0.36 -0.17 1.87 -2.97 -1.13
N3 -2.25 -0.58 -0.20 -2.61 -0.27 -0.73
C4 -0.34 0.67 0.37 -0.90 4.22 1.71
B5 1.10 1.12 0.56 1.41 -1.47 -0.01
O6 2.19 0.31 0.19 -4.19 -1.05 -0.92
O7 1.35 2.29 1.21 -0.65 0.72 0.18
H8 0.97 -1.37 -0.70 -1.62 -0.15 0.15
H9 -0.36 -2.43 -0.21 -0.63 -1.75 0.89
H10 -0.38 -1.65 -1.83 -0.01 -0.18 1.12
H11 -2.60 -1.20 -0.94 0.39 0.73 0.87
H12 -2.82 0.24 -0.02 0.04 -0.38 -0.09
H13 -1.09 1.48 0.77 1.27 -1.37 -0.65
H14 3.02 0.59 0.37 3.34 1.38 0.83
H15 2.26 2.52 1.34 0.30 -0.05 -0.04

Bond to hydrogen, length, relaxed length, force on H away from its neighbour:
C1–H8 1.13 1.09 -1.62
C1–H9 1.04 1.09 2.05
C1–H10 1.13 1.09 -1.07
N3–H11 1.03 1.00 -1.20
N3–H12 1.01 1.00 -0.35
C4–H13 1.17 1.09 -1.98
O6–H14 0.89 0.96 3.70
O7–H15 0.95 0.96 0.27

CO/C(O)=C\C(=O)Cc1ccc(C(F)(F)F)cc1:

Energy above the relaxed shape: 6.66 eV

atom x y z Fx Fy Fz
C1 0.60 -1.55 -2.33 2.62 -0.45 2.44
O2 -0.70 -1.11 -1.75 3.46 -3.97 0.03
C3 -1.25 -0.19 -2.37 -1.37 6.45 -5.16
O4 -0.74 0.16 -3.72 -0.09 -2.43 2.69
C5 -2.16 0.68 -1.89 0.20 -3.52 4.89
C6 -2.74 0.47 -0.48 1.30 -0.05 -1.10
O7 -3.71 1.12 -0.14 -0.13 0.10 0.08
C8 -2.08 -0.52 0.49 -4.07 -0.78 -0.58
C9 -0.90 -0.16 1.16 6.92 -0.73 -2.85
C10 -0.45 1.20 1.18 -17.06 -3.41 -3.85
C11 0.59 1.48 1.66 17.17 7.19 6.49
C12 1.65 0.58 1.84 1.02 -0.31 2.12
C13 3.03 1.00 2.53 0.39 -4.38 -5.41
F14 3.17 0.56 3.77 -0.42 2.45 0.46
F15 3.33 2.19 2.00 0.18 0.15 2.71
F16 4.11 0.16 1.92 -1.97 1.38 0.55
C17 1.39 -0.77 1.59 8.37 -1.59 2.46
C18 0.29 -1.16 1.09 -10.65 0.47 -1.40
H19 0.95 -2.40 -1.64 -0.89 1.30 -1.05
H20 1.44 -0.72 -2.13 -2.13 -1.45 -0.80
H21 0.61 -1.95 -3.36 -0.62 0.79 0.61
H22 -1.17 0.97 -3.94 -0.47 0.72 -0.10
H23 -2.71 1.43 -2.26 -1.26 2.42 -2.52
H24 -2.18 -1.52 0.06 0.90 -0.08 -0.22
H25 -2.81 -0.63 1.27 -1.06 0.26 0.67
H26 -1.33 1.95 1.12 1.63 -0.85 -0.25
H27 1.04 2.60 1.94 -1.85 -2.52 -0.98
H28 2.20 -1.65 1.77 -1.47 2.57 -0.46
H29 -0.14 -2.12 0.74 1.33 0.26 0.54

Bond to hydrogen, length, relaxed length, force on H away from its neighbour:
C1–H19 1.15 1.08 -1.86
C1–H20 1.20 1.08 -2.63
C1–H21 1.10 1.09 -0.86
O4–H22 0.94 0.97 0.86
C5–H23 1.00 1.09 3.44
C8–H24 1.09 1.09 0.08
C8–H25 1.07 1.09 1.18
C10–H26 1.16 1.08 -1.78
C11–H27 1.24 1.08 -3.17
C17–H28 1.21 1.07 -2.92
C18–H29 1.11 1.08 -0.91

C=CCC[C@@](N)(C#N)C(F)(F)F:

Energy above the relaxed shape: 2.62 eV

atom x y z Fx Fy Fz
C1 -0.52 -1.75 -3.09 -3.70 -0.12 1.21
C2 -1.08 -0.95 -2.16 0.52 2.04 0.14
C3 -0.23 0.13 -1.37 -1.60 -4.69 2.32
C4 -0.43 -0.24 0.24 1.70 -4.51 -4.28
C5 0.34 0.65 1.02 2.60 5.42 4.12
N6 1.81 0.74 0.77 -1.28 -4.29 -2.07
C7 -0.19 2.13 0.85 6.92 -19.65 2.05
N8 -0.53 3.11 0.75 -6.29 17.82 -1.82
C9 0.15 0.37 2.58 -0.63 -3.00 -3.36
F10 0.77 1.14 3.37 1.36 1.16 1.29
F11 -1.12 0.36 2.85 -1.97 0.50 0.84
F12 0.53 -0.95 2.76 0.55 1.05 0.32
H13 0.49 -1.76 -3.20 2.60 -0.09 -0.57
H14 -1.17 -2.47 -3.60 0.57 0.31 0.02
H15 -2.20 -0.88 -2.01 1.31 -0.31 -0.15
H16 0.81 0.06 -1.53 0.64 0.05 -0.53
H17 -0.59 1.09 -1.42 -0.88 2.37 -0.80
H18 0.04 -1.33 0.39 -1.16 2.32 -0.34
H19 -1.45 -0.30 0.48 -0.95 0.20 0.37
H20 2.21 -0.24 0.90 -0.84 1.73 -0.43
H21 2.34 1.27 1.39 0.51 1.67 1.66

Bond to hydrogen, length, relaxed length, force on H away from its neighbour:
C1–H13 1.02 1.08 2.65
C1–H14 1.10 1.08 -0.55
C2–H15 1.13 1.09 -1.33
C3–H16 1.05 1.09 0.71
C3–H17 1.03 1.09 2.56
C4–H18 1.20 1.09 -2.61
C4–H19 1.05 1.09 1.00
N6–H20 1.07 1.01 -1.96
N6–H21 0.97 1.01 2.25

O=C(O)CC1=C[C@@H](c2ccccc2)C1:

Energy above the relaxed shape: 2.87 eV

atom x y z Fx Fy Fz
O1 1.51 -0.57 -2.64 0.11 0.06 0.00
C2 2.42 0.21 -2.52 -0.13 -0.10 0.01
O3 3.38 0.36 -3.46 0.03 -0.01 -0.06
C4 2.65 1.13 -1.35 0.04 0.02 0.01
C5 1.70 0.88 -0.24 -0.01 -0.04 0.01
C6 0.69 1.58 0.30 -0.03 -0.01 -0.01
C7 0.32 0.50 1.30 0.03 -0.09 -0.52
C8 -1.05 -0.10 1.15 0.79 1.88 6.70
C9 -1.69 -0.59 0.17 9.63 1.27 -11.64
C10 -2.75 -1.13 -0.22 -7.01 -2.79 0.60
C11 -3.60 -1.22 0.88 -1.50 -0.59 0.18
C12 -3.18 -0.75 2.11 -0.13 -0.02 0.14
C13 -1.91 -0.20 2.25 0.18 0.44 1.60
C14 1.51 -0.31 0.67 -0.03 -0.02 -0.04
H15 3.16 -0.25 -4.17 0.01 0.02 0.03
H16 2.56 2.16 -1.72 0.00 0.00 0.00
H17 3.69 1.01 -1.03 -0.02 0.00 0.00
H18 0.26 2.56 0.10 -0.01 0.00 0.00
H19 0.50 0.78 2.34 -0.14 -0.07 -0.04
H20 -0.83 -0.50 -0.95 -2.05 -0.19 2.75
H21 -3.08 -1.50 -1.19 0.54 0.23 0.01
H22 -4.58 -1.66 0.77 -0.15 -0.02 0.16
H23 -3.83 -0.82 2.97 0.04 0.00 -0.04
H24 -1.58 0.17 3.21 -0.13 -0.01 0.18
H25 2.33 -0.52 1.35 -0.02 0.01 0.02
H26 1.20 -1.23 0.17 -0.02 0.02 -0.03

Bond to hydrogen, length, relaxed length, force on H away from its neighbour:
O3–H15 0.96 0.96 -0.04
C4–H16 1.10 1.10 0.00
C4–H17 1.09 1.09 -0.02
C6–H18 1.09 1.09 0.00
C7–H19 1.09 1.09 -0.08
C9–H20 1.41 1.09 -3.43
C10–H21 1.09 1.09 -0.25
C11–H22 1.08 1.08 0.13
C12–H23 1.08 1.08 -0.06
C13–H24 1.08 1.08 0.12
C14–H25 1.09 1.09 0.00
C14–H26 1.09 1.09 0.00

N=C/C=C\c1cccs1:

Energy above the relaxed shape: 3.24 eV

atom x y z Fx Fy Fz
N1 2.14 -2.23 -1.62 -0.02 0.04 0.00
C2 1.42 -1.28 -1.15 0.02 -0.05 -0.02
C3 2.03 -0.26 -0.30 -0.04 0.02 0.03
C4 1.36 0.70 0.38 0.13 0.18 0.02
C5 -0.09 0.81 0.51 1.90 0.51 -0.23
C6 -1.04 -0.17 0.63 7.44 -1.92 -0.84
C7 -2.09 0.52 0.74 -13.58 -11.50 1.70
C8 -2.39 1.70 0.76 -0.03 9.46 -0.10
S9 -0.82 2.37 0.58 1.78 1.60 -0.20
H10 1.58 -2.83 -2.21 0.00 -0.01 0.01
H11 0.36 -1.17 -1.38 -0.01 0.00 0.00
H12 3.11 -0.28 -0.26 0.01 -0.01 0.00
H13 1.94 1.45 0.89 0.02 -0.02 -0.02
H14 -0.79 -1.23 0.66 -0.52 0.13 0.05
H15 -3.23 -0.28 0.89 2.96 2.06 -0.40
H16 -3.24 2.35 0.84 -0.07 -0.48 0.01

Bond to hydrogen, length, relaxed length, force on H away from its neighbour:
N1–H10 1.01 1.01 0.00
C2–H11 1.09 1.09 0.01
C3–H12 1.08 1.08 0.01
C4–H13 1.08 1.08 -0.01
C6–H14 1.09 1.09 -0.24
C7–H15 1.40 1.08 -3.63
C8–H16 1.07 1.07 -0.23

C#CC[C@H]1C=C[C@@H](C(C)C)C=C1:

Energy above the relaxed shape: 1.50 eV

atom x y z Fx Fy Fz
C1 -0.06 -1.65 4.33 0.54 -1.89 1.88
C2 -0.32 -0.77 3.59 -0.95 1.71 -1.54
C3 -0.67 0.23 2.60 -1.26 -0.48 0.93
C4 -1.41 -0.34 1.40 2.31 -1.69 -1.29
C5 -1.73 0.73 0.48 -4.15 2.09 2.94
C6 -1.42 0.94 -0.74 2.00 -1.09 -4.93
C7 -0.46 -0.06 -1.52 -3.17 0.29 1.88
C8 0.69 0.66 -2.00 1.37 3.60 -2.30
C9 1.52 -0.14 -2.96 3.26 -1.50 2.14
C10 1.55 1.27 -0.90 -0.99 1.92 1.65
C11 -0.13 -1.17 -0.64 1.99 -3.29 -0.06
C12 -0.50 -1.38 0.62 -1.43 2.20 1.18
H13 0.14 -2.37 5.07 0.14 -0.31 0.16
H14 -1.24 1.04 3.06 -0.28 -0.18 0.12
H15 0.22 0.67 2.34 1.98 1.06 -1.14
H16 -2.26 -0.89 1.76 -0.58 0.05 0.04
H17 -2.54 1.44 0.85 1.16 -0.63 -0.06
H18 -1.80 1.74 -1.39 0.12 -0.33 0.84
H19 -1.02 -0.50 -2.36 -0.05 0.35 -0.14
H20 0.31 1.55 -2.60 0.24 -0.96 0.60
H21 2.39 0.39 -3.39 -0.53 0.13 0.34
H22 1.02 -0.59 -3.76 -1.10 -0.62 -0.98
H23 2.04 -1.01 -2.33 -0.96 1.41 -1.39
H24 0.93 1.98 -0.14 1.18 -1.71 -1.80
H25 1.97 0.50 -0.30 0.31 -0.47 0.51
H26 2.37 1.91 -1.25 -0.34 -0.30 -0.26
H27 0.57 -2.00 -1.09 -1.34 1.60 0.75
H28 -0.23 -2.18 1.26 0.53 -0.95 -0.07

Bond to hydrogen, length, relaxed length, force on H away from its neighbour:
C1–H13 1.05 1.06 0.35
C3–H14 1.09 1.09 0.06
C3–H15 1.03 1.09 2.46
C4–H16 1.07 1.09 0.45
C5–H17 1.14 1.09 -1.24
C6–H18 1.10 1.09 -0.78
C7–H19 1.10 1.10 -0.01
C8–H20 1.14 1.10 -1.15
C9–H21 1.11 1.09 -0.49
C9–H22 1.05 1.09 1.54
C9–H23 1.19 1.09 -2.18
C10–H24 1.21 1.09 -2.74
C10–H25 1.06 1.09 0.75
C10–H26 1.10 1.09 -0.35
C11–H27 1.18 1.08 -2.22
C12–H28 1.06 1.09 0.81

C=C(C)CC=N:

Energy above the relaxed shape: 0.87 eV

atom x y z Fx Fy Fz
C1 -1.75 1.04 -0.43 3.62 -3.60 0.45
C2 -0.43 0.53 -0.39 -3.83 3.43 -0.43
C3 0.70 1.53 -0.33 1.62 -6.04 -1.21
C4 -0.16 -0.90 -0.47 2.56 -0.91 -2.43
C5 0.39 -1.48 0.75 -0.69 -0.11 2.60
N6 1.59 -1.86 0.91 1.33 -0.56 0.68
H7 -1.95 2.05 -0.27 -0.36 1.44 -0.02
H8 -2.52 0.29 -0.43 -0.40 0.31 -0.14
H9 1.34 1.17 0.45 0.57 0.41 0.73
H10 1.30 1.40 -1.24 -0.18 0.42 0.06
H11 0.35 2.44 -0.20 -1.45 4.64 0.67
H12 0.59 -1.15 -1.29 -0.49 0.69 0.87
H13 -0.99 -1.45 -0.81 -1.61 -0.62 0.03
H14 -0.30 -1.48 1.62 0.05 -0.02 -0.36
H15 1.82 -2.18 1.90 -0.74 0.52 -1.52

Bond to hydrogen, length, relaxed length, force on H away from its neighbour:
C1–H7 1.04 1.09 1.46
C1–H8 1.07 1.08 0.07
C3–H9 1.07 1.09 0.73
C3–H10 1.10 1.09 -0.20
C3–H11 0.98 1.09 4.90
C4–H12 1.14 1.08 -1.10
C4–H13 1.05 1.09 1.58
C5–H14 1.11 1.09 -0.31
N6–H15 1.07 1.02 -1.73